Calculated positions (bohr) and forces (hartree/bohr, ±0.00018), distorted molecules. Atoms in the order of the SMILES, hydrogens last

# CS[C@@H]1CC[C@@H](C#N)CC1

Energy above the relaxed shape: 0.0218 hartree

Positions:
C1 -2.118 -4.849 4.063
S2 -2.907 -4.074 0.844
C3 -1.360 -1.037 0.545
C4 -2.231 0.155 -1.931
C5 -1.017 2.735 -2.334
C6 1.872 2.536 -2.244
C7 3.031 5.022 -2.603
N8 3.855 6.844 -2.825
C9 2.742 1.351 0.250
C10 1.515 -1.231 0.615
H11 -0.102 -5.148 4.303
H12 -3.101 -6.598 4.506
H13 -2.770 -3.378 5.343
H14 -2.006 0.142 2.119
H15 -1.725 -1.105 -3.490
H16 -4.283 0.332 -1.937
H17 -1.610 3.534 -4.138
H18 -1.634 4.041 -0.859
H19 2.503 1.334 -3.802
H20 4.795 1.187 0.269
H21 2.219 2.613 1.799
H22 2.122 -2.518 -0.881
H23 2.141 -2.043 2.401

Forces:
C1 -0.0004 -0.0003 -0.0004
S2 -0.0001 0.0000 0.0001
C3 0.0003 0.0000 0.0000
C4 -0.0005 -0.0004 0.0003
C5 0.0010 0.0000 -0.0006
C6 -0.0005 -0.0001 -0.0002
C7 -0.1139 -0.2515 0.0310
N8 0.1140 0.2518 -0.0308
C9 -0.0001 0.0002 -0.0007
C10 0.0001 0.0004 0.0004
H11 0.0005 -0.0001 0.0001
H12 0.0000 0.0001 0.0000
H13 -0.0001 0.0003 0.0002
H14 0.0001 -0.0001 -0.0001
H15 0.0001 0.0001 0.0000
H16 0.0000 0.0000 -0.0001
H17 0.0001 -0.0002 0.0003
H18 -0.0001 0.0001 0.0001
H19 -0.0003 -0.0001 0.0003
H20 -0.0001 -0.0002 0.0002
H21 0.0000 0.0000 0.0001
H22 0.0000 -0.0001 -0.0002
H23 0.0000 -0.0001 0.0001

Bond to hydrogen, length, relaxed length, force on H away from its neighbour:
C1–H11 2.052 2.052 0.0005
C1–H12 2.055 2.055 -0.0001
C1–H13 2.056 2.056 0.0004
C3–H14 2.070 2.070 -0.0002
C4–H15 2.067 2.067 0.0000
C4–H16 2.060 2.060 0.0000
C5–H17 2.060 2.060 -0.0004
C5–H18 2.064 2.064 0.0002
C6–H19 2.066 2.066 -0.0003
C9–H20 2.060 2.060 -0.0001
C9–H21 2.065 2.065 0.0001
C10–H22 2.065 2.065 0.0002
C10–H23 2.059 2.059 0.0001

# NC(=O)[C@H](O)/C=C/C(F)(F)F

Energy above the relaxed shape: 0.3705 hartree

Positions:
N1 -4.391 0.749 -1.815
C2 -4.023 0.254 0.190
O3 -4.936 1.449 2.234
C4 -1.735 -1.287 0.388
O5 -1.082 -1.969 3.435
C6 0.493 -0.533 -0.365
C7 2.871 0.068 0.756
C8 5.054 0.650 -0.737
F9 6.250 3.250 0.309
F10 7.335 -0.624 -0.234
F11 5.140 1.111 -2.743
H12 -6.418 2.237 -2.117
H13 -3.657 -0.211 -3.429
H14 -2.209 -3.407 0.007
H15 -2.468 -0.641 4.060
H16 0.601 -0.589 -2.711
H17 3.113 0.183 2.542

Forces:
N1 -0.1778 0.1347 -0.4415
C2 0.0636 -0.0063 0.4428
O3 0.0252 -0.0563 -0.0680
C4 -0.0779 -0.1485 0.1627
O5 -0.0726 0.0659 -0.0330
C6 0.2027 0.0589 -0.1197
C7 -0.1021 -0.0320 -0.1263
C8 0.1148 0.0047 0.3371
F9 -0.0382 -0.0240 0.0081
F10 -0.0348 -0.0272 0.0144
F11 -0.0335 0.0579 -0.3755
H12 0.0833 -0.0578 0.0084
H13 -0.0182 0.0239 0.0328
H14 0.0091 0.0373 -0.0106
H15 0.0400 -0.0396 -0.0085
H16 0.0036 0.0064 0.0556
H17 0.0129 0.0020 0.1214

Bond to hydrogen, length, relaxed length, force on H away from its neighbour:
N1–H12 2.533 1.899 -0.1016
N1–H13 2.016 1.891 -0.0443
C4–H14 2.206 2.072 -0.0360
O5–H15 2.019 1.834 -0.0561
C6–H16 2.349 2.045 -0.0555
C7–H17 1.806 2.040 0.1219

# C#CCC(=O)C(=O)CC(N)=O

Energy above the relaxed shape: 0.0917 hartree

Positions:
C1 -7.804 -1.600 0.249
C2 -5.864 -0.911 -0.716
C3 -3.510 -0.094 -1.875
C4 -1.188 -1.214 -0.653
O5 -1.150 -2.880 1.798
C6 1.304 -0.698 -2.029
O7 1.367 -0.555 -4.304
C8 3.595 -0.488 -0.349
C9 3.178 1.750 1.394
N10 4.929 2.079 3.226
O11 1.390 3.168 1.093
H12 -9.514 -2.207 1.104
H13 -3.451 -0.553 -3.884
H14 -3.290 1.956 -1.747
H15 3.808 -2.217 0.752
H16 5.264 -0.198 -1.515
H17 6.273 0.790 3.554
H18 4.672 3.490 4.467

Forces:
C1 0.0001 0.0005 -0.0007
C2 -0.0021 -0.0001 0.0004
C3 0.0042 -0.0108 0.0153
C4 0.0028 -0.0793 0.1136
O5 -0.0003 0.0997 -0.1472
C6 -0.0012 -0.0121 0.0165
O7 -0.0049 0.0011 0.0027
C8 -0.0006 0.0014 -0.0003
C9 0.0005 -0.0005 0.0006
N10 -0.0005 0.0003 -0.0007
O11 -0.0002 0.0003 -0.0005
H12 0.0002 0.0000 0.0000
H13 0.0018 -0.0013 -0.0003
H14 0.0011 0.0010 0.0007
H15 -0.0012 -0.0002 -0.0002
H16 0.0002 0.0003 -0.0001
H17 0.0001 -0.0002 0.0001
H18 0.0000 -0.0001 0.0001

Bond to hydrogen, length, relaxed length, force on H away from its neighbour:
C1–H12 2.006 2.006 -0.0002
C3–H13 2.062 2.062 0.0006
C3–H14 2.066 2.066 0.0012
C8–H15 2.061 2.061 -0.0001
C8–H16 2.057 2.057 0.0003
N10–H17 1.891 1.891 0.0002
N10–H18 1.897 1.897 0.0000

# C=C(C)[C@H](O)/C=C\C(=O)c1ccc(C#N)cc1

Energy above the relaxed shape: 0.0303 hartree

Positions:
C1 2.280 3.118 -8.517
C2 0.749 2.416 -6.744
C3 -2.051 2.030 -6.956
C4 1.698 1.845 -3.959
O5 4.280 2.584 -3.844
C6 1.343 -0.903 -3.327
C7 1.131 -1.847 -1.017
C8 1.516 -0.208 1.327
O9 2.807 1.807 1.304
C10 0.199 -0.964 3.711
C11 -1.878 -2.747 3.609
C12 -3.051 -3.421 5.888
C13 -2.196 -2.319 8.151
C14 -3.550 -3.036 10.502
N15 -4.504 -3.612 12.276
C16 -0.259 -0.651 8.177
C17 0.899 0.103 5.960
H18 4.280 3.321 -8.191
H19 1.668 3.495 -10.408
H20 -3.062 3.374 -5.767
H21 -2.612 0.169 -6.521
H22 -2.564 2.479 -8.910
H23 0.587 3.079 -2.654
H24 4.643 2.493 -2.053
H25 1.127 -2.158 -4.925
H26 0.970 -3.736 -0.666
H27 -2.479 -3.574 1.908
H28 -4.581 -4.713 5.845
H29 0.340 0.241 9.996
H30 2.398 1.408 5.926

Forces:
C1 0.0301 0.0094 -0.0265
C2 -0.0225 -0.0250 0.0733
C3 0.0103 0.0338 -0.0252
C4 -0.0026 0.0282 -0.0328
O5 -0.0053 -0.0084 0.0106
C6 -0.0061 0.0058 -0.0132
C7 0.0207 0.0592 0.0291
C8 0.0148 0.0377 -0.0119
O9 -0.0271 -0.0506 -0.0023
C10 -0.0289 -0.0281 -0.0281
C11 0.0277 0.0227 0.0428
C12 0.0193 0.0176 -0.0187
C13 -0.0444 -0.0340 0.0156
C14 0.0770 0.0421 -0.1274
N15 -0.0594 -0.0344 0.1068
C16 0.0246 0.0369 0.0320
C17 -0.0039 -0.0125 0.0028
H18 0.0009 0.0007 0.0037
H19 -0.0068 0.0011 -0.0069
H20 -0.0002 -0.0027 0.0034
H21 -0.0073 -0.0222 0.0065
H22 -0.0047 -0.0046 0.0029
H23 0.0046 -0.0108 -0.0078
H24 0.0033 0.0016 -0.0022
H25 0.0025 -0.0026 -0.0010
H26 -0.0084 -0.0488 0.0054
H27 -0.0056 -0.0068 -0.0195
H28 -0.0109 -0.0088 0.0040
H29 -0.0064 -0.0114 -0.0185
H30 0.0149 0.0149 0.0031

Bond to hydrogen, length, relaxed length, force on H away from its neighbour:
C1–H18 2.037 2.038 0.0015
C1–H19 2.023 2.044 0.0087
C3–H20 2.060 2.064 0.0003
C3–H21 1.992 2.065 0.0242
C3–H22 2.070 2.054 -0.0026
C4–H23 2.112 2.072 -0.0136
O5–H24 1.830 1.825 -0.0016
C6–H25 2.043 2.050 0.0021
C7–H26 1.928 2.045 0.0495
C11–H27 1.985 2.043 0.0212
C12–H28 2.003 2.040 0.0139
C16–H29 2.113 2.041 -0.0226
C17–H30 1.988 2.041 0.0210

# CC(C)CC(N)=O

Energy above the relaxed shape: 0.0745 hartree

Positions:
C1 -3.604 1.561 -0.316
C2 -1.677 -0.310 -0.103
C3 -1.210 -0.641 2.923
C4 0.729 0.439 -1.439
C5 2.720 -1.710 -1.202
N6 5.038 -0.712 -0.986
O7 2.139 -3.659 -1.456
H8 -5.412 1.275 0.594
H9 -3.094 3.566 0.524
H10 -4.183 1.932 -2.403
H11 -2.353 -2.062 -0.714
H12 -0.332 1.217 3.709
H13 -2.941 -1.079 3.889
H14 0.404 -2.117 3.092
H15 1.481 2.234 -0.583
H16 0.357 0.781 -3.412
H17 6.484 -2.101 -1.223
H18 5.658 1.026 -0.914

Forces:
C1 -0.0501 0.0978 -0.0387
C2 0.0330 -0.0012 0.0713
C3 0.0639 0.0123 -0.0335
C4 0.0097 0.0098 0.0288
C5 0.0203 0.3083 0.0076
N6 0.0781 -0.0757 -0.0015
O7 -0.0605 -0.2911 -0.0268
H8 -0.0024 -0.0155 0.0063
H9 0.0003 -0.0379 -0.0190
H10 0.0120 -0.0030 0.0306
H11 -0.0064 -0.0297 -0.0148
H12 -0.0194 -0.0294 -0.0131
H13 -0.0026 -0.0064 0.0049
H14 -0.0343 0.0188 0.0074
H15 -0.0085 -0.0138 -0.0087
H16 0.0009 0.0002 -0.0093
H17 -0.0265 0.0319 0.0079
H18 -0.0075 0.0247 0.0006

Bond to hydrogen, length, relaxed length, force on H away from its neighbour:
C1–H8 2.044 2.060 0.0071
C1–H9 2.233 2.063 -0.0411
C1–H10 2.197 2.061 -0.0327
C2–H11 1.975 2.061 0.0331
C3–H12 2.200 2.065 -0.0372
C3–H13 2.030 2.058 0.0059
C3–H14 2.194 2.060 -0.0373
C4–H15 2.126 2.067 -0.0182
C4–H16 2.037 2.065 0.0089
N6–H17 2.019 1.896 -0.0419
N6–H18 1.847 1.890 0.0208

# FCC(=S)c1ccc(C(F)(F)F)cc1

Energy above the relaxed shape: 0.0563 hartree

Positions:
F1 0.761 6.330 1.182
C2 0.013 6.067 -1.470
C3 -1.467 3.837 -2.002
S4 -3.779 4.342 -4.069
C5 -0.915 1.520 -0.960
C6 -2.528 -0.529 -0.898
C7 -1.833 -2.827 0.141
C8 0.537 -3.107 1.116
C9 1.143 -5.758 2.281
F10 -0.475 -6.445 4.040
F11 0.870 -7.633 0.259
F12 3.533 -5.870 2.978
C13 2.159 -1.263 0.986
C14 1.571 1.102 -0.078
H15 2.047 5.927 -2.443
H16 -0.752 7.799 -2.055
H17 -4.393 -0.176 -1.596
H18 -3.277 -4.295 0.116
H19 4.069 -1.586 1.866
H20 2.831 2.414 0.162

Forces:
F1 -0.0174 -0.0054 -0.0290
C2 0.1034 0.0068 0.0251
C3 -0.0566 0.0442 -0.0410
S4 0.0071 -0.0065 0.0068
C5 0.0578 -0.0467 0.0247
C6 -0.0137 -0.0057 0.0021
C7 -0.0441 0.0091 -0.0186
C8 -0.0403 -0.0971 0.0192
C9 -0.0059 0.0017 -0.0714
F10 0.0118 -0.0003 0.0035
F11 0.0050 0.0368 0.0431
F12 -0.0072 -0.0085 0.0129
C13 0.0887 0.0586 0.0109
C14 -0.0744 -0.0853 0.0109
H15 -0.0438 -0.0004 0.0138
H16 -0.0172 0.0186 -0.0038
H17 -0.0088 -0.0057 -0.0031
H18 0.0093 -0.0004 0.0042
H19 -0.0209 0.0089 -0.0138
H20 0.0673 0.0774 0.0034

Bond to hydrogen, length, relaxed length, force on H away from its neighbour:
C2–H15 2.259 2.066 -0.0454
C2–H16 1.982 2.051 0.0240
C6–H17 2.022 2.040 0.0082
C7–H18 2.059 2.042 -0.0063
C13–H19 2.128 2.039 -0.0258
C14–H20 1.835 2.040 0.1020

# OC(O)CCF

Energy above the relaxed shape: 0.0692 hartree

Positions:
O1 -0.936 2.589 -1.767
C2 0.942 1.548 -0.405
O3 2.814 0.199 -2.342
C4 0.220 -0.105 1.925
C5 -1.764 -2.225 0.801
F6 -0.277 -3.700 -0.972
H7 -0.383 3.403 -3.142
H8 2.232 3.096 0.313
H9 1.882 -1.553 -2.626
H10 -0.823 1.075 3.129
H11 1.650 -0.762 2.756
H12 -3.318 -1.266 -0.183
H13 -2.201 -3.484 2.404

Forces:
O1 -0.0684 -0.0449 0.0685
C2 0.0971 0.0011 -0.0078
O3 -0.0695 -0.0372 0.0343
C4 -0.1507 0.0291 -0.1440
C5 0.0613 0.0140 0.0247
F6 -0.0266 0.0105 0.0166
H7 0.0352 0.0356 -0.0619
H8 -0.0089 -0.0173 -0.0074
H9 0.0335 0.0594 0.0088
H10 -0.0163 0.0166 0.0194
H11 0.1168 -0.0590 0.0608
H12 0.0059 -0.0109 0.0039
H13 -0.0092 0.0031 -0.0160

Bond to hydrogen, length, relaxed length, force on H away from its neighbour:
O1–H7 1.691 1.815 0.0790
C2–H8 2.139 2.061 -0.0204
O3–H9 2.005 1.819 -0.0687
C4–H10 1.982 2.061 0.0302
C4–H11 1.780 2.058 0.1440
C5–H12 2.074 2.053 -0.0113
C5–H13 2.085 2.055 -0.0122

# O=C1NC(=O)[C@@H](B(O)O)[C@H]1CO

Energy above the relaxed shape: 0.0696 hartree

Positions:
O1 -2.115 -4.656 -3.310
C2 -0.660 -3.082 -2.119
N3 1.433 -2.046 -3.213
C4 2.789 -0.342 -1.731
O5 4.571 0.911 -2.319
C6 1.567 -0.559 0.901
B7 1.467 2.252 2.001
O8 -0.112 2.627 4.123
O9 2.999 4.072 1.411
C10 -0.905 -2.108 0.261
C11 -3.212 -0.345 0.497
O12 -2.890 1.699 -1.158
H13 2.019 -2.426 -5.083
H14 2.822 -1.615 1.999
H15 0.226 4.106 4.794
H16 4.094 3.418 -0.114
H17 -1.244 -3.463 1.708
H18 -3.681 0.323 2.334
H19 -4.906 -1.507 -0.396
H20 -3.976 2.943 -0.986

Forces:
O1 0.0561 0.0619 0.0511
C2 -0.0421 -0.0936 -0.1361
N3 0.0380 0.0070 -0.0532
C4 -0.0359 -0.0401 0.0290
O5 0.0175 0.0138 -0.0159
C6 -0.0220 0.0258 -0.0515
B7 -0.0481 -0.0329 0.0561
O8 -0.0096 -0.1011 -0.0650
O9 0.0588 0.0084 -0.0634
C10 -0.0097 0.0759 0.1188
C11 -0.0548 -0.0329 -0.0551
O12 0.0932 -0.0672 -0.0233
H13 -0.0164 0.0052 0.0322
H14 0.0206 -0.0186 0.0204
H15 0.0192 0.0986 0.0458
H16 -0.0252 0.0215 0.0397
H17 -0.0008 -0.0185 0.0068
H18 0.0050 -0.0038 0.0181
H19 0.0288 0.0166 0.0273
H20 -0.0727 0.0740 0.0183

Bond to hydrogen, length, relaxed length, force on H away from its neighbour:
N3–H13 1.996 1.905 -0.0360
C6–H14 1.974 2.071 0.0344
O8–H15 1.659 1.814 0.1103
O9–H16 1.988 1.830 -0.0514
C10–H17 2.011 2.058 0.0175
C11–H18 2.010 2.058 0.0141
C11–H19 2.240 2.061 -0.0413
O12–H20 1.660 1.810 0.1049